# Geometry, computed (isolated molecules, Å, at the energy minimum)

26
C11H14O
C -1.086 -0.701 -1.183
H -2.165 0.824 -2.471
C 1.665 0.731 1.019
C -2.121 0.421 -1.462
H 1.155 0.111 3.462
H -3.631 -1.115 -1.840
H 3.783 0.601 0.700
H 1.331 -1.283 -2.264
H -0.468 0.684 1.087
H 1.456 2.553 2.128
H -1.994 1.239 -0.753
H 2.827 1.557 2.611
H -2.026 -0.996 0.769
H -2.206 -2.437 -0.250
C -2.142 -1.351 -0.254
C -3.229 -0.549 -1.001
H -0.974 -1.313 -2.080
C 1.781 1.526 2.293
H 3.566 -0.681 -1.407
C 0.268 -0.345 -0.655
C 1.423 -0.719 -1.345
C 2.803 0.342 0.318
C 2.682 -0.378 -0.865
H -4.052 -0.142 -0.419
C 0.409 0.383 0.527
O 0.946 1.038 3.333
SMILES: OCc1cccc(C2CCC2)c1

19
C7H10OSi
H -0.650 1.818 -2.416
C -1.501 0.938 0.489
H -1.605 0.846 2.632
H -2.435 1.475 0.390
C -0.772 0.610 -0.650
H 0.516 -0.380 2.866
H -1.627 -0.798 -2.629
H 0.985 -0.338 -1.404
H 3.041 -1.229 2.276
C 0.162 -0.112 1.879
O -1.150 -0.039 -2.971
H 3.483 -0.928 -0.080
C 0.911 -0.462 0.749
C 0.428 -0.088 -0.509
H -2.288 1.370 -1.949
C -1.035 0.583 1.752
H 2.291 -2.857 0.683
Si 2.505 -1.414 0.913
C -1.260 1.007 -2.019
SMILES: OCc1cccc([SiH3])c1

26
C13H9F3O
C -3.447 -0.523 -2.001
H 2.741 -1.617 1.590
H 0.158 2.253 -0.066
O -3.926 -2.294 -0.432
F 4.307 -0.280 2.892
H -4.382 -0.688 -2.522
C 2.176 -0.773 1.225
C 0.730 1.403 0.278
C 0.979 -0.971 0.551
C 2.648 0.519 1.425
C -3.112 -1.307 -0.902
C -1.036 -0.104 -0.648
H -4.716 -2.335 -0.975
C -2.569 0.470 -2.420
C 1.925 1.609 0.951
C 3.961 0.747 2.110
H -1.694 -1.711 0.637
C -1.372 0.685 -1.753
F 3.939 1.844 2.876
C 0.240 0.111 0.069
C -1.915 -1.101 -0.228
H -2.821 1.073 -3.281
H 0.623 -1.978 0.381
H -0.684 1.441 -2.103
F 4.957 0.916 1.227
H 2.289 2.612 1.120
SMILES: Oc1cccc(-c2ccc(C(F)(F)F)cc2)c1

22
C11H9NO
C -0.685 0.402 -0.822
C 1.803 0.651 1.998
H 2.654 -0.966 3.136
C 0.238 0.030 0.271
H 0.823 2.054 0.708
H -0.123 -2.092 0.093
N -2.443 1.116 -2.909
C 1.286 -1.663 1.632
H -1.819 -0.600 -3.851
H -1.411 2.212 0.101
H 2.350 1.412 2.536
C -2.305 1.871 -1.816
C 1.982 -0.686 2.335
O 1.409 -2.992 1.910
C -1.454 1.564 -0.762
H -2.910 2.768 -1.780
H -0.243 -1.293 -2.082
H 2.020 -3.105 2.642
C 0.420 -1.311 0.605
C -1.705 0.004 -2.960
C -0.826 -0.390 -1.961
C 0.938 1.014 0.976
SMILES: Oc1cccc(-c2ccncc2)c1

26
C13H12O
H 3.785 -0.474 -2.870
C 1.658 -0.729 -2.990
C -1.802 1.887 2.495
C 2.911 -0.836 -0.941
C -1.106 -0.240 0.810
H -0.461 -1.026 -2.803
C 2.873 -0.661 -2.322
H -0.664 -2.295 0.472
H -0.800 1.271 -0.689
C 0.511 -1.145 -0.898
H 1.770 -1.197 0.839
H -2.066 2.721 3.128
H -1.168 3.446 -0.171
C 1.739 -1.074 -0.236
O -1.442 3.421 0.748
C 0.485 -0.971 -2.278
C -1.462 -0.478 2.134
H 1.619 -0.597 -4.062
H -1.580 -1.540 -0.817
C -0.757 -1.381 -0.117
H 3.853 -0.785 -0.415
C -1.808 0.584 2.967
H -1.470 -1.491 2.513
C -1.440 2.124 1.172
C -1.093 1.072 0.336
H -2.084 0.392 3.995
SMILES: Oc1cccc(Cc2ccccc2)c1